Computed positions (Å) and forces (eV/Å, ±0.009), one bond to hydrogen stretched or pressed. Atoms in the order of the SMILES, hydrogens last

molecule	bond	relaxed length (Å)	length (Å)	force on H, away from its neighbour (eV/Å)	energy above the relaxed shape (eV)
CO[C@H](O)CC(=O)CN	N9–H19	1.010	1.213	-4.769	0.595
N#Cc1ccc(CC(=O)C[C@H](O)CCl)cc1	C7–H20	1.087	1.001	3.771	0.152
N[C@H](C=O)CCc1ccccc1	C2–H15	1.096	1.425	-4.244	0.951
C[S@](=O)[C@H](C=O)Cc1ccc([N+](=O)[O-])cc1	C9–H24	1.082	1.406	-4.729	1.033
C=C[C@H](N/C=C\C(=O)OC)C(=O)OC	C2–H17	1.084	1.408	-4.707	1.035
FC/C=C/S	C2–H7	1.090	0.958	6.403	0.369

# CO[C@H](O)CC(=O)CN

20
positions, forces
C 1.763 -1.878 0.873 0.004 0.010 0.013
O 0.534 -1.311 0.459 -0.003 -0.007 -0.006
C 0.621 -0.715 -0.816 -0.004 0.037 0.011
O 1.491 0.370 -0.841 -0.002 -0.032 -0.009
C -0.814 -0.376 -1.218 0.022 -0.033 -0.001
C -1.704 0.120 -0.094 -0.033 -0.029 -0.076
O -2.799 -0.366 0.084 0.041 0.025 0.011
C -1.236 1.232 0.830 0.014 0.174 0.215
N -0.364 2.203 0.163 1.940 2.545 2.939
H 2.538 -1.117 0.951 0.002 -0.006 0.000
H 1.591 -2.332 1.844 0.001 0.000 -0.007
H 2.088 -2.648 0.167 -0.004 0.001 0.002
H 1.036 -1.443 -1.519 0.005 -0.014 -0.010
H 0.999 1.143 -0.504 -0.001 0.035 0.027
H -0.778 0.374 -2.010 -0.004 0.008 -0.003
H -1.305 -1.264 -1.610 -0.002 0.012 0.000
H -0.658 0.741 1.614 -0.009 -0.009 -0.015
H -2.129 1.667 1.280 -0.005 -0.021 -0.002
H 0.093 2.974 0.980 -1.958 -2.931 -3.218
H -0.891 2.760 -0.496 -0.005 0.234 0.133

# N#Cc1ccc(CC(=O)C[C@H](O)CCl)cc1

28
positions, forces
N -4.424 3.908 -0.881 0.023 -0.032 0.014
C -3.730 3.088 -0.448 -0.015 0.032 -0.009
C -2.871 2.073 0.091 -0.050 -0.007 -0.032
C -1.813 2.429 0.926 0.041 0.021 0.037
C -0.987 1.441 1.446 -0.037 -0.012 -0.034
C -1.208 0.099 1.145 0.007 0.047 -0.045
C -0.299 -0.981 1.680 1.930 2.641 -1.450
C 0.503 -1.571 0.537 0.090 0.130 -0.028
O 0.164 -2.611 0.009 -0.037 -0.048 0.003
C 1.704 -0.785 0.075 0.021 -0.031 -0.009
C 2.267 -1.288 -1.244 0.007 0.007 0.040
O 2.723 -2.622 -1.131 -0.007 0.003 -0.004
C 3.482 -0.501 -1.689 -0.004 -0.001 -0.046
Cl 3.064 1.200 -2.018 -0.004 0.004 0.000
C -2.269 -0.246 0.304 0.023 -0.032 0.025
C -3.100 0.731 -0.221 0.031 0.009 0.019
H -1.643 3.469 1.163 -0.006 -0.011 -0.008
H -0.168 1.718 2.095 0.022 0.010 0.016
H 0.376 -0.559 2.426 0.015 0.029 -0.048
H -0.832 -1.719 2.096 -2.026 -2.775 1.555
H 2.469 -0.860 0.856 -0.008 -0.003 -0.010
H 1.426 0.269 0.004 -0.006 0.006 0.003
H 1.493 -1.209 -2.014 -0.007 -0.003 -0.012
H 1.948 -3.148 -0.906 0.001 -0.001 -0.002
H 4.251 -0.510 -0.922 0.012 -0.004 0.016
H 3.878 -0.925 -2.607 -0.003 0.003 0.017
H -2.438 -1.287 0.059 0.003 0.020 0.000
H -3.920 0.464 -0.870 -0.017 -0.002 -0.010

# N[C@H](C=O)CCc1ccccc1

25
positions, forces
N 0.243 -2.435 1.116 0.228 0.345 -0.054
C -0.067 -1.080 1.531 2.324 1.835 -1.050
C -0.140 -0.883 3.030 0.282 0.260 -0.137
O -0.041 -1.774 3.839 0.000 -0.044 -0.074
C -1.386 -0.610 0.918 0.363 0.210 -0.087
C -1.352 -0.561 -0.613 0.004 0.012 -0.028
C -0.322 0.406 -1.128 -0.047 0.022 -0.025
C 0.933 -0.040 -1.541 0.022 0.011 -0.038
C 1.902 0.862 -1.973 -0.037 0.005 0.013
C 1.626 2.225 -1.995 -0.021 -0.029 0.009
C 0.376 2.680 -1.587 0.042 0.001 0.000
C -0.587 1.776 -1.157 -0.040 -0.026 0.013
H 1.136 -2.711 1.505 -0.026 0.014 0.001
H -0.432 -3.068 1.529 -0.074 0.024 0.014
H 0.963 -0.214 1.063 -3.065 -2.546 1.464
H -0.308 0.160 3.358 -0.032 -0.022 -0.026
H -1.626 0.383 1.309 0.000 -0.023 0.003
H -2.184 -1.284 1.243 0.036 -0.055 0.026
H -2.340 -0.270 -0.972 -0.005 0.003 -0.002
H -1.141 -1.559 -0.991 0.006 -0.011 0.001
H 1.148 -1.101 -1.517 0.000 -0.001 0.003
H 2.869 0.500 -2.291 0.016 -0.007 -0.006
H 2.377 2.925 -2.329 0.016 0.021 -0.013
H 0.153 3.737 -1.607 -0.006 0.009 -0.002
H -1.561 2.135 -0.846 0.013 -0.005 -0.003

# C[S@](=O)[C@H](C=O)Cc1ccc([N+](=O)[O-])cc1

27
positions, forces
C -0.253 1.004 3.938 -0.010 0.020 -0.002
S 1.258 1.257 2.999 -0.004 -0.016 -0.010
O 1.616 2.686 3.138 -0.001 0.002 0.002
C 0.551 1.050 1.311 0.018 0.015 -0.001
C -0.470 2.136 1.083 0.047 0.009 0.003
O -1.654 1.914 0.995 -0.046 -0.007 -0.004
C 0.023 -0.365 1.101 -0.024 0.029 0.009
C -0.015 -0.724 -0.362 0.295 -0.033 0.314
C 1.119 -1.249 -0.983 3.331 -0.682 2.121
C 1.114 -1.555 -2.336 0.338 -0.084 0.127
C -0.048 -1.325 -3.057 -0.059 0.038 0.061
N -0.066 -1.644 -4.491 0.014 -0.013 -0.027
O -1.103 -1.440 -5.103 0.002 0.004 0.028
O 0.958 -2.094 -4.983 0.015 -0.005 0.008
C -1.191 -0.805 -2.474 -0.043 0.016 -0.012
C -1.167 -0.504 -1.118 0.055 -0.053 -0.117
H -0.600 -0.019 3.808 -0.002 0.000 0.001
H -1.013 1.720 3.633 0.009 -0.012 0.004
H 0.023 1.170 4.977 0.002 -0.002 0.001
H 1.425 1.251 0.684 -0.006 -0.015 0.005
H -0.074 3.160 1.042 -0.005 -0.005 -0.003
H -0.978 -0.432 1.522 -0.016 0.001 0.003
H 0.667 -1.070 1.631 0.008 -0.012 -0.023
H 2.282 -1.483 -0.228 -3.917 0.798 -2.526
H 1.979 -1.965 -2.833 -0.021 0.006 -0.005
H -2.072 -0.643 -3.075 0.021 -0.006 0.014
H -2.043 -0.088 -0.643 0.001 0.009 0.030

# C=C[C@H](N/C=C\C(=O)OC)C(=O)OC

27
positions, forces
C 0.931 -2.398 0.875 0.323 -0.090 0.265
C 1.431 -1.338 1.505 3.043 -0.502 2.525
C 0.909 0.072 1.322 0.161 0.116 0.210
N -0.231 0.179 0.461 0.084 -0.067 0.022
C -1.472 -0.121 0.892 -0.089 -0.016 -0.016
C -2.585 -0.238 0.122 0.078 0.011 0.026
C -2.513 -0.096 -1.315 -0.002 -0.001 -0.032
O -1.496 0.117 -1.955 -0.020 0.000 0.009
O -3.716 -0.232 -1.908 0.030 0.000 0.010
C -3.689 -0.108 -3.331 -0.034 0.015 0.010
C 2.028 0.931 0.760 0.115 0.018 0.014
O 2.080 1.338 -0.369 -0.028 -0.013 0.007
O 2.971 1.140 1.687 -0.036 0.032 -0.029
C 4.106 1.881 1.218 -0.004 -0.009 0.008
H 0.103 -2.306 0.186 -0.010 0.062 -0.001
H 1.343 -3.382 1.041 -0.022 0.009 -0.019
H 2.510 -1.471 2.400 -3.609 0.455 -2.988
H 0.659 0.476 2.307 -0.003 -0.011 0.001
H -0.095 0.284 -0.538 0.013 -0.001 -0.015
H -1.559 -0.262 1.963 0.002 0.000 0.009
H -3.536 -0.439 0.582 -0.013 -0.004 0.009
H -3.285 0.858 -3.622 0.004 0.003 0.001
H -4.721 -0.202 -3.649 -0.001 -0.004 -0.002
H -3.080 -0.893 -3.770 0.020 -0.014 -0.010
H 3.793 2.855 0.854 -0.004 0.023 -0.005
H 4.762 1.981 2.074 0.001 0.000 0.004
H 4.600 1.341 0.415 0.004 -0.011 -0.014

# FC/C=C/S

10
positions, forces
F -1.382 -0.339 -1.939 -0.066 -0.132 -0.067
C -0.873 0.578 -1.020 -1.878 -4.768 3.323
C 0.242 -0.032 -0.250 -0.024 -0.069 0.107
C 0.164 -0.225 1.069 0.025 -0.007 -0.017
S 1.385 -0.901 2.119 -0.003 -0.002 0.017
H -1.688 0.874 -0.360 -0.015 -0.079 0.060
H -0.581 1.337 -1.526 1.958 5.055 -3.408
H 1.130 -0.317 -0.801 0.000 0.005 -0.009
H -0.732 0.055 1.609 -0.004 -0.002 0.001
H 2.295 -1.134 1.167 0.006 0.000 -0.007